Calculated bond lengths and angles (gas phase, atoms numbered as in the SMILES, hydrogens last):

CO[C@](O)(Cc1ccc(F)cc1)[Si](C)(C)C

bond	length (Å)
C1-O2	1.415
O2-C3	1.421
C3-O4	1.415
C3-C5	1.538
C5-C6	1.505
C6:C7	1.397
C7:C8	1.388
C8:C9	1.384
C9-F10	1.344
C9:C11	1.380
C11:C12	1.393
C3-Si13	1.927
Si13-C14	1.867
Si13-C15	1.869
Si13-C16	1.867
C12:C6	1.395

angle	value (degrees)
C1-O2-C3	115.4
O2-C3-O4	110.7
O2-C3-C5	103.9
O2-C3-Si13	115.1
O4-C3-C5	110.7
O4-C3-Si13	105.4
C5-C3-Si13	111.1
C3-C5-C6	112.6
C5-C6-C7	121.3
C5-C6-C12	120.2
C7-C6-C12	118.4
C6-C7-C8	121.1
C7-C8-C9	118.6
C8-C9-F10	118.8

CO[C@](O)(Cc1ccc(N)cc1)C(F)(F)F

bond	length (Å)
C1-O2	1.427
O2-C3	1.397
C3-O4	1.392
C3-C5	1.533
C5-C6	1.503
C6:C7	1.397
C7:C8	1.386
C8:C9	1.398
C9-N10	1.395
C9:C11	1.394
C11:C12	1.391
C3-C13	1.541
C13-F14	1.334
C13-F15	1.335
C13-F16	1.334
C12:C6	1.395

angle	value (degrees)
C1-O2-C3	117.4
O2-C3-O4	113.2
O2-C3-C5	105.8
O2-C3-C13	110.8
O4-C3-C5	112.6
O4-C3-C13	104.7
C5-C3-C13	109.8
C3-C5-C6	111.2
C5-C6-C7	121.4
C5-C6-C12	120.7
C7-C6-C12	117.8
C6-C7-C8	121.1
C7-C8-C9	120.7
C8-C9-N10	120.5

CO[C@](O)(Cc1ccc([N+](=O)[O-])cc1)P(C)C

bond	length (Å)
C1-O2	1.422
O2-C3	1.411
C3-O4	1.410
C3-C5	1.532
C5-C6	1.502
C6:C7	1.395
C7:C8	1.389
C8:C9	1.385
C9-N10	1.468
N10=O11	1.222
N10-O12	1.222
C9:C13	1.387
C13:C14	1.387
C3-P15	1.894
P15-C16	1.838
P15-C17	1.837
C14:C6	1.397

angle	value (degrees)
C1-O2-C3	115.8
O2-C3-O4	110.6
O2-C3-C5	111.1
O2-C3-P15	102.0
O4-C3-C5	106.1
O4-C3-P15	115.3
C5-C3-P15	111.8
C3-C5-C6	114.0
C5-C6-C7	120.2
C5-C6-C14	120.7
C7-C6-C14	119.1
C6-C7-C8	121.0
C7-C8-C9	118.4
C8-C9-N10	118.9